Computed vibrations (isolated molecules, harmonic)

**Fc1cc(/C=C/c2ccnnc2)ccn1, C11H8FN3**

Vibrational wavenumbers, cm⁻¹: 1, 49, 55, 70, 179, 199, 229, 273, 279, 372, 414, 453, 501, 510, 548, 570, 642, 653, 685, 739, 761, 803, 827, 858, 875, 887, 892, 949, 985, 990, 997, 998, 1011, 1019, 1068, 1118, 1134, 1168, 1184, 1240, 1253, 1305, 1312, 1327, 1340, 1347, 1401, 1454, 1486, 1518, 1588, 1609, 1626, 1653, 1692, 3161, 3168, 3174, 3188, 3190, 3205, 3206, 3224
Zero-point energy: 106.7 kcal/mol
Entropy at 298.15 K (vibrations below 60 cm^-1 counted as 60): 461.6 J/(mol K)
Rotational constants (GHz): 1.975, 0.223, 0.200

**Fc1cc(/C=C\c2ccnnc2)ccn1, C11H8FN3**

Vibrational wavenumbers, cm⁻¹: 24, 32, 73, 144, 148, 221, 235, 259, 377, 386, 436, 454, 487, 520, 556, 570, 634, 675, 727, 748, 759, 770, 785, 847, 864, 885, 908, 953, 967, 992, 994, 999, 1010, 1011, 1070, 1118, 1134, 1154, 1171, 1203, 1258, 1286, 1312, 1322, 1324, 1381, 1420, 1455, 1485, 1520, 1584, 1604, 1629, 1652, 1689, 3156, 3174, 3178, 3191, 3192, 3208, 3213, 3215
Zero-point energy: 106.9 kcal/mol
Entropy at 298.15 K (vibrations below 60 cm^-1 counted as 60): 450.7 J/(mol K)
Rotational constants (GHz): 1.440, 0.322, 0.293

**N[C@@H]1Oc2ncsc2C[C@H]1C(=O)O, C7H8N2O3S**

Vibrational wavenumbers, cm⁻¹: 55, 67, 98, 194, 214, 282, 296, 328, 337, 366, 393, 441, 507, 532, 576, 597, 633, 683, 706, 731, 771, 808, 850, 880, 926, 957, 971, 1012, 1039, 1074, 1107, 1161, 1183, 1206, 1224, 1281, 1284, 1307, 1316, 1361, 1384, 1416, 1445, 1460, 1493, 1495, 1611, 1668, 1823, 3021, 3043, 3061, 3116, 3237, 3333, 3501, 3588
Zero-point energy: 99.3 kcal/mol
Entropy at 298.15 K (vibrations below 60 cm^-1 counted as 60): 432.2 J/(mol K)
Rotational constants (GHz): 1.506, 0.476, 0.367

**C#C[C@@H]1COCC[C@@H](Cc2nnno2)[C@@H](C)[C@H]1NN, C12H19N5O2**

Vibrational wavenumbers, cm⁻¹: 28, 39, 48, 78, 102, 109, 115, 151, 193, 201, 215, 221, 235, 251, 265, 268, 292, 309, 319, 345, 372, 424, 445, 490, 557, 562, 596, 608, 642, 658, 672, 675, 695, 705, 757, 815, 836, 845, 859, 877, 915, 948, 973, 975, 982, 1009, 1040, 1043, 1047, 1072, 1075, 1093, 1108, 1120, 1156, 1166, 1170, 1179, 1199, 1228, 1241, 1264, 1267, 1295, 1305, 1312, 1323, 1341, 1350, 1365, 1372, 1390, 1398, 1411, 1415, 1423, 1426, 1439, 1441, 1477, 1489, 1506, 1513, 1515, 1527, 1534, 1586, 1669, 2166, 3001, 3007, 3035, 3036, 3040, 3042, 3043, 3045, 3051, 3079, 3088, 3098, 3106, 3110, 3120, 3450, 3460, 3478, 3580
Zero-point energy: 200.1 kcal/mol
Entropy at 298.15 K (vibrations below 60 cm^-1 counted as 60): 573.9 J/(mol K)
Rotational constants (GHz): 0.709, 0.206, 0.185

**C#C[C@@H]1COCC[C@@H](Cc2nnno2)[C@H](C)[C@@H]1NN, C12H19N5O2**

Vibrational wavenumbers, cm⁻¹: 20, 36, 43, 78, 114, 118, 127, 154, 178, 195, 214, 222, 241, 266, 276, 288, 304, 315, 319, 374, 392, 414, 440, 457, 512, 525, 564, 642, 650, 653, 660, 675, 698, 708, 759, 806, 847, 861, 873, 891, 933, 943, 968, 977, 1001, 1021, 1037, 1047, 1050, 1069, 1082, 1094, 1112, 1124, 1138, 1160, 1172, 1180, 1203, 1230, 1249, 1265, 1277, 1289, 1312, 1323, 1338, 1339, 1356, 1365, 1371, 1388, 1396, 1408, 1410, 1419, 1427, 1435, 1440, 1477, 1482, 1505, 1507, 1519, 1522, 1526, 1582, 1668, 2164, 2942, 3022, 3023, 3032, 3036, 3050, 3056, 3063, 3068, 3082, 3087, 3092, 3101, 3107, 3135, 3426, 3459, 3475, 3563
Zero-point energy: 200.2 kcal/mol
Entropy at 298.15 K (vibrations below 60 cm^-1 counted as 60): 570.0 J/(mol K)
Rotational constants (GHz): 0.641, 0.233, 0.216

**C#C[C@@H]1COCC[C@@H](Cc2nnno2)[C@H](C)[C@H]1NN, C12H19N5O2**

Vibrational wavenumbers, cm⁻¹: 35, 63, 71, 87, 109, 122, 150, 167, 179, 192, 202, 222, 243, 252, 256, 282, 290, 308, 346, 364, 401, 414, 458, 498, 504, 538, 549, 569, 645, 650, 663, 665, 697, 719, 734, 780, 825, 848, 874, 907, 931, 948, 962, 978, 996, 1001, 1034, 1042, 1050, 1064, 1090, 1097, 1114, 1125, 1149, 1156, 1170, 1184, 1208, 1233, 1256, 1270, 1285, 1302, 1304, 1307, 1338, 1350, 1363, 1365, 1387, 1393, 1411, 1411, 1419, 1422, 1425, 1428, 1435, 1478, 1479, 1502, 1506, 1523, 1527, 1529, 1591, 1676, 2164, 2960, 3005, 3018, 3024, 3031, 3035, 3038, 3065, 3066, 3073, 3088, 3100, 3101, 3129, 3145, 3458, 3462, 3485, 3576
Zero-point energy: 200.3 kcal/mol
Entropy at 298.15 K (vibrations below 60 cm^-1 counted as 60): 565.9 J/(mol K)
Rotational constants (GHz): 0.553, 0.313, 0.255